Geometry, computed (isolated molecules, Å, at the energy minimum)

35
C13H19FN2
H -1.3339 -2.9844 0.7006
H 3.5468 1.7762 0.6144
H 2.1852 -2.5270 1.8563
C -1.5056 -0.8942 0.1866
C 1.7010 0.8553 0.3104
C 0.1206 2.5672 -1.7440
H 0.4052 1.8073 -2.4707
C 1.0058 -1.0871 0.9056
H -2.9456 -2.2840 0.8800
H 2.2273 2.9426 0.4607
C -0.0971 -0.4302 0.4145
C 1.0161 -4.3156 -0.5296
C 1.1915 -2.4896 1.4119
H -0.6413 3.2031 -2.1933
H -1.4057 1.4823 -0.7587
H -2.8481 -1.3949 -1.4139
H 2.8596 2.1300 -0.9705
H 0.4768 -2.7349 2.1966
H -1.1843 -1.9782 -1.6255
C -1.7961 -1.1446 -1.2837
C -0.4576 1.9297 -0.4881
H 0.9862 3.1894 -1.5340
C 2.6258 2.0023 0.0855
C -1.8816 -2.1011 1.0190
H -1.6953 -1.9097 2.0733
H -1.2071 2.4499 1.4623
H 0.1844 3.4188 0.9555
H -1.5605 -0.2753 -1.8941
N 0.3698 0.8196 0.0102
F -2.3818 0.1358 0.6172
H 0.9585 -5.0394 -1.3039
C -0.7328 2.9407 0.6154
N 2.1100 -0.2788 0.8363
H -1.4018 3.7169 0.2450
C 1.1052 -3.4982 0.3526

Structure: C#CCc1nc(C)n(C(C)C)c1C(C)(C)F